## Calculated conformers (gas phase, atoms numbered as in the SMILES, hydrogens last, machine-learned potential, ±0.4 kJ/mol)

### CC(C)CC(=O)N(C)CC(C)(C)C

conformer: shape | energy above the lowest (kJ/mol)
- 1: C1-C2-C4-C5 169°; C2-C4-C5-O6 -16°; C4-C5-N7-C8 5°; C5-N7-C9-C10 98°; N7-C9-C10-C11 -59° | 0.0
- 2: C1-C2-C4-C5 167°; C2-C4-C5-O6 -8°; C4-C5-N7-C8 -10°; C5-N7-C9-C10 -100°; N7-C9-C10-C11 62° | 0.9
- 3: C1-C2-C4-C5 62°; C2-C4-C5-O6 -97°; C4-C5-N7-C8 14°; C5-N7-C9-C10 101°; N7-C9-C10-C11 180° | 1.9
- 4: C1-C2-C4-C5 169°; C2-C4-C5-O6 -69°; C4-C5-N7-C8 7°; C5-N7-C9-C10 100°; N7-C9-C10-C11 179° | 2.8
- 5: C1-C2-C4-C5 65°; C2-C4-C5-O6 61°; C4-C5-N7-C8 6°; C5-N7-C9-C10 99°; N7-C9-C10-C11 62° | 3.4

### CC(C)CC(=O)N(C)CC(C)C

- 1: C1-C2-C4-C5 70°; C2-C4-C5-O6 13°; C4-C5-N7-C8 5°; C5-N7-C9-C10 -103°; N7-C9-C10-C11 -178° | 0.0
- 2: C1-C2-C4-C5 167°; C2-C4-C5-O6 -9°; C4-C5-N7-C8 -3°; C5-N7-C9-C10 -104°; N7-C9-C10-C11 62° | 1.7
- 3: C1-C2-C4-C5 71°; C2-C4-C5-O6 9°; C4-C5-N7-C8 4°; C5-N7-C9-C10 82°; N7-C9-C10-C11 -176° | 2.3
- 4: C1-C2-C4-C5 174°; C2-C4-C5-O6 95°; C4-C5-N7-C8 -6°; C5-N7-C9-C10 -107°; N7-C9-C10-C11 59° | 2.7
- 5: C1-C2-C4-C5 -170°; C2-C4-C5-O6 23°; C4-C5-N7-C8 -175°; C5-N7-C9-C10 95°; N7-C9-C10-C11 58° | 3.3

### CC(C)CC(=O)N(C)CC(F)(F)F

- 1: C1-C2-C4-C5 69°; C2-C4-C5-O6 12°; C4-C5-N7-C8 2°; C5-N7-C9-C10 -101°; N7-C9-C10-F11 -64° | 0.0
- 2: C1-C2-C4-C5 58°; C2-C4-C5-O6 -103°; C4-C5-N7-C8 4°; C5-N7-C9-C10 100°; N7-C9-C10-F11 -56° | 2.0
- 3: C1-C2-C4-C5 70°; C2-C4-C5-O6 10°; C4-C5-N7-C8 -179°; C5-N7-C9-C10 97°; N7-C9-C10-F11 -59° | 2.6
- 4: C1-C2-C4-C5 -70°; C2-C4-C5-O6 -8°; C4-C5-N7-C8 180°; C5-N7-C9-C10 93°; N7-C9-C10-F11 -58° | 2.7
- 5: C1-C2-C4-C5 66°; C2-C4-C5-O6 65°; C4-C5-N7-C8 1°; C5-N7-C9-C10 102°; N7-C9-C10-F11 -57° | 3.8

### CC(C)CC(=O)N(C)CC=O

- 1: C1-C2-C4-C5 70°; C2-C4-C5-O6 8°; C4-C5-N7-C8 -15°; C5-N7-C9-C10 80°; N7-C9-C10-O11 3° | 0.0
- 2: C1-C2-C4-C5 59°; C2-C4-C5-O6 -97°; C4-C5-N7-C8 -12°; C5-N7-C9-C10 80°; N7-C9-C10-O11 3° | 0.3
- 3: C1-C2-C4-C5 175°; C2-C4-C5-O6 99°; C4-C5-N7-C8 -17°; C5-N7-C9-C10 82°; N7-C9-C10-O11 2° | 2.6
- 4: C1-C2-C4-C5 -70°; C2-C4-C5-O6 -12°; C4-C5-N7-C8 10°; C5-N7-C9-C10 -87°; N7-C9-C10-O11 -143° | 5.6
- 5: C1-C2-C4-C5 -167°; C2-C4-C5-O6 7°; C4-C5-N7-C8 173°; C5-N7-C9-C10 82°; N7-C9-C10-O11 -6° | 6.1

### CC(C)CC(=O)N(C)CCN

- 1: C1-C2-C4-C5 -69°; C2-C4-C5-O6 -12°; C4-C5-N7-C8 -4°; C5-N7-C9-C10 101°; N7-C9-C10-N11 -59° | 0.0
- 2: C1-C2-C4-C5 -168°; C2-C4-C5-O6 10°; C4-C5-N7-C8 6°; C5-N7-C9-C10 -79°; N7-C9-C10-N11 -63° | 0.8
- 3: C1-C2-C4-C5 177°; C2-C4-C5-O6 100°; C4-C5-N7-C8 1°; C5-N7-C9-C10 -77°; N7-C9-C10-N11 -63° | 1.7
- 4: C1-C2-C4-C5 -170°; C2-C4-C5-O6 70°; C4-C5-N7-C8 -15°; C5-N7-C9-C10 94°; N7-C9-C10-N11 -49° | 2.3
- 5: C1-C2-C4-C5 -166°; C2-C4-C5-O6 6°; C4-C5-N7-C8 2°; C5-N7-C9-C10 -86°; N7-C9-C10-N11 -180° | 3.3

### CC(C)CC(=O)N(C)CCO

- 1: C1-C2-C4-C5 -170°; C2-C4-C5-O6 17°; C4-C5-N7-C8 -6°; C5-N7-C9-C10 87°; N7-C9-C10-O11 -66°; hydrogen bond O11-H···O6 1.90 Å | 0.0
- 2: C1-C2-C4-C5 -56°; C2-C4-C5-O6 97°; C4-C5-N7-C8 4°; C5-N7-C9-C10 -86°; N7-C9-C10-O11 59°; hydrogen bond O11-H···O6 1.94 Å | 0.2
- 3: C1-C2-C4-C5 -71°; C2-C4-C5-O6 -8°; C4-C5-N7-C8 -8°; C5-N7-C9-C10 82°; N7-C9-C10-O11 64° | 6.2
- 4: C1-C2-C4-C5 67°; C2-C4-C5-O6 -7°; C4-C5-N7-C8 4°; C5-N7-C9-C10 -88°; N7-C9-C10-O11 65°; hydrogen bond O11-H···O6 1.91 Å | 7.2
- 5: C1-C2-C4-C5 -177°; C2-C4-C5-O6 -100°; C4-C5-N7-C8 -2°; C5-N7-C9-C10 -82°; N7-C9-C10-O11 -58° | 9.8